## Conformers (computed, gas phase, atoms numbered as in the SMILES, hydrogens last, ±0.004 eV)

### O=C(CCF)O/N=C\c1ccco1

{"conformer": "1", "shape": "O1-C2-C3-C4 0°; C2-C3-C4-F5 180°; O1-C2-O6-N7 -180°; C2-O6-N7-C8 179°; N7-C8-C9-C10 0°", "energy_above_the_lowest_ev": 0.000}
{"conformer": "2", "shape": "O1-C2-C3-C4 0°; C2-C3-C4-F5 180°; O1-C2-O6-N7 0°; C2-O6-N7-C8 -179°; N7-C8-C9-C10 0°", "energy_above_the_lowest_ev": 0.055}
{"conformer": "3", "shape": "O1-C2-C3-C4 -98°; C2-C3-C4-F5 177°; O1-C2-O6-N7 179°; C2-O6-N7-C8 178°; N7-C8-C9-C10 0°", "energy_above_the_lowest_ev": 0.059}
{"conformer": "4", "shape": "O1-C2-C3-C4 -31°; C2-C3-C4-F5 -72°; O1-C2-O6-N7 -4°; C2-O6-N7-C8 176°; N7-C8-C9-C10 0°", "energy_above_the_lowest_ev": 0.064}
{"conformer": "5", "shape": "O1-C2-C3-C4 -107°; C2-C3-C4-F5 59°; O1-C2-O6-N7 -175°; C2-O6-N7-C8 178°; N7-C8-C9-C10 1°", "energy_above_the_lowest_ev": 0.067}

### O=C(CCF)O/N=C\c1cccs1

{"conformer": "1", "shape": "O1-C2-C3-C4 0°; C2-C3-C4-F5 180°; O1-C2-O6-N7 179°; C2-O6-N7-C8 178°; N7-C8-C9-C10 180°", "energy_above_the_lowest_ev": 0.000}
{"conformer": "2", "shape": "O1-C2-C3-C4 1°; C2-C3-C4-F5 180°; O1-C2-O6-N7 0°; C2-O6-N7-C8 180°; N7-C8-C9-C10 -180°", "energy_above_the_lowest_ev": 0.021}
{"conformer": "3", "shape": "O1-C2-C3-C4 -1°; C2-C3-C4-F5 180°; O1-C2-O6-N7 -180°; C2-O6-N7-C8 -180°; N7-C8-C9-C10 0°", "energy_above_the_lowest_ev": 0.045}
{"conformer": "4", "shape": "O1-C2-C3-C4 124°; C2-C3-C4-F5 -61°; O1-C2-O6-N7 -4°; C2-O6-N7-C8 173°; N7-C8-C9-C10 180°", "energy_above_the_lowest_ev": 0.062}

### O=C(CCO)O/N=C/C1CC1

{"conformer": "1", "shape": "O1-C2-C3-C4 2°; C2-C3-C4-O5 -63°; C3-C4-O5-H16 67°; O1-C2-O6-N7 180°; C2-O6-N7-C8 -178°; hydrogen bond O5-H···O1 2.17 Å", "energy_above_the_lowest_ev": 0.000}
{"conformer": "2", "shape": "O1-C2-C3-C4 4°; C2-C3-C4-O5 -63°; C3-C4-O5-H16 66°; O1-C2-O6-N7 -2°; C2-O6-N7-C8 169°; hydrogen bond O5-H···O1 2.17 Å", "energy_above_the_lowest_ev": 0.011}
{"conformer": "3", "shape": "O1-C2-C3-C4 6°; C2-C3-C4-O5 -63°; C3-C4-O5-H16 65°; O1-C2-O6-N7 -1°; C2-O6-N7-C8 175°; hydrogen bond O5-H···O1 2.17 Å", "energy_above_the_lowest_ev": 0.035}
{"conformer": "4", "shape": "O1-C2-C3-C4 2°; C2-C3-C4-O5 -63°; C3-C4-O5-H16 67°; O1-C2-O6-N7 -180°; C2-O6-N7-C8 179°; hydrogen bond O5-H···O1 2.17 Å", "energy_above_the_lowest_ev": 0.041}